**Enthalpies of isomers (calculated, isolated molecules, 298.15 K, machine-learned potential, ±0.009 eV)**

C14H20N4O2

| isomer | enthalpy above the lowest of these (eV) |
| --- | --- |
| O=C(N[C@H](CO)c1cccnc1)N1CC[C@@H]2CNC[C@@H]21 | 0.023 |
| O=C(N[C@H](CO)c1cccnc1)N1CC[C@H]2CNC[C@H]21 | 0.000 |
| O=C(N[C@H](CO)c1cccnc1)N1CC[C@@H]2CNC[C@H]21 | 0.533 |
| O=C(N[C@H](CO)c1cccnc1)N1CC[C@H]2CNC[C@@H]21 | 0.545 |

C7H14O2

| isomer | enthalpy above the lowest of these (eV) |
| --- | --- |
| CC/C=C(/O)CCCO | 0.045 |
| CC/C=C(\O)CCCO | 0.000 |

C9H13N

| isomer | enthalpy above the lowest of these (eV) |
| --- | --- |
| C#C[C@H]1C[C@H]1/C=C/N(C)C | 0.000 |
| C#C[C@H]1C[C@H]1/C=C\N(C)C | 0.181 |
| C#C[C@H]1C[C@@H]1/C=C\N(C)C | 0.144 |
| C#C[C@H]1C[C@@H]1/C=C/N(C)C | 0.005 |